**Calculated bond dissociation enthalpy by substituent (isolated molecules, 298.15 K, ±2 kJ/mol)**

substituent,molecule,product,bond dissociation enthalpy (kJ/mol)
4-pyridyl,C=C(C)CC(C=O)c1ccncc1,C=C(C)C[C](C=O)c1ccncc1 + [H],349
cyclopropyl,C=C(C)CC(C=O)C1CC1,C=C(C)C[C](C=O)C1CC1 + [H],352
trifluoromethoxy,C=C(C)CC(C=O)OC(F)(F)F,C=C(C)C[C](C=O)OC(F)(F)F + [H],370
propargyl,C#CCC(C=O)CC(=C)C,C#CC[C](C=O)CC(=C)C + [H],365
4-methylphenyl,C=C(C)CC(C=O)c1ccc(C)cc1,C=C(C)C[C](C=O)c1ccc(C)cc1 + [H],338
H,C=C(C)CCC=O,C=C(C)C[CH]C=O + [H],379

substituent,molecule,product,bond dissociation enthalpy (kJ/mol)
methyl,CC(=O)Oc1cccc(C)c1,CC(=O)Oc1[c]c(C)ccc1 + [H],475
ethyl,CCc1cccc(OC(C)=O)c1,CCc1[c]c(OC(C)=O)ccc1 + [H],475
fluoro,CC(=O)Oc1cccc(F)c1,CC(=O)Oc1[c]c(F)ccc1 + [H],484
aminomethyl,CC(=O)Oc1cccc(CN)c1,CC(=O)Oc1[c]c(CN)ccc1 + [H],474
carboxy,CC(=O)Oc1cccc(C(=O)O)c1,CC(=O)Oc1[c]c(C(=O)O)ccc1 + [H],481
methylthio,CSc1cccc(OC(C)=O)c1,CSc1[c]c(OC(C)=O)ccc1 + [H],468
methoxycarbonyl,COC(=O)c1cccc(OC(C)=O)c1,COC(=O)c1[c]c(OC(C)=O)ccc1 + [H],481
amino,CC(=O)Oc1cccc(N)c1,CC(=O)Oc1[c]c(N)ccc1 + [H],476
methoxy,COc1cccc(OC(C)=O)c1,COc1[c]c(OC(C)=O)ccc1 + [H],472
hydroxy,CC(=O)Oc1cccc(O)c1,CC(=O)Oc1[c]c(O)ccc1 + [H],474
ethynyl,C#Cc1cccc(OC(C)=O)c1,C#Cc1[c]c(OC(C)=O)ccc1 + [H],486
acetamido,CC(=O)Nc1cccc(OC(C)=O)c1,CC(=O)Nc1[c]c(OC(C)=O)ccc1 + [H],474
mercapto,CC(=O)Oc1cccc(S)c1,CC(=O)Oc1[c]c(S)ccc1 + [H],473
trifluoromethyl,CC(=O)Oc1cccc(C(F)(F)F)c1,CC(=O)Oc1[c]c(C(F)(F)F)ccc1 + [H],480
cyano,CC(=O)Oc1cccc(C#N)c1,CC(=O)Oc1[c]c(C#N)ccc1 + [H],481
tert-butyl,CC(=O)Oc1cccc(C(C)(C)C)c1,CC(=O)Oc1[c]c(C(C)(C)C)ccc1 + [H],469
carbamoyl,CC(=O)Oc1cccc(C(N)=O)c1,CC(=O)Oc1[c]c(C(N)=O)ccc1 + [H],464
phenyl,CC(=O)Oc1cccc(-c2ccccc2)c1,CC(=O)Oc1[c]c(-c2ccccc2)ccc1 + [H],474
benzyl,CC(=O)Oc1cccc(Cc2ccccc2)c1,CC(=O)Oc1[c]c(Cc2ccccc2)ccc1 + [H],474
H,CC(=O)Oc1ccccc1 (phenyl acetate),CC(=O)Oc1[c]cccc1 + [H],477
acetoxy,CC(=O)Oc1cccc(OC(C)=O)c1,CC(=O)Oc1[c]c(OC(C)=O)ccc1 + [H],481
acetyl,CC(=O)Oc1cccc(C(C)=O)c1,CC(=O)Oc1[c]c(C(C)=O)ccc1 + [H],470
chloro,CC(=O)Oc1cccc(Cl)c1,CC(=O)Oc1[c]c(Cl)ccc1 + [H],488
dimethylamino,CC(=O)Oc1cccc(N(C)C)c1,CC(=O)Oc1[c]c(N(C)C)ccc1 + [H],466
methylsulfonyl,CC(=O)Oc1cccc(S(C)(=O)=O)c1,CC(=O)Oc1[c]c(S(C)(=O)=O)ccc1 + [H],481
cyclopropyl,CC(=O)Oc1cccc(C2CC2)c1,CC(=O)Oc1[c]c(C2CC2)ccc1 + [H],471
vinyl,C=Cc1cccc(OC(C)=O)c1,C=Cc1[c]c(OC(C)=O)ccc1 + [H],472
isopropyl,CC(=O)Oc1cccc(C(C)C)c1,CC(=O)Oc1[c]c(C(C)C)ccc1 + [H],472
bromo,CC(=O)Oc1cccc(Br)c1,CC(=O)Oc1[c]c(Br)ccc1 + [H],485
nitro,CC(=O)Oc1cccc([N+](=O)[O-])c1,CC(=O)Oc1[c]c([N+](=O)[O-])ccc1 + [H],487
formyl,CC(=O)Oc1cccc(C=O)c1,CC(=O)Oc1[c]c(C=O)ccc1 + [H],478
hydroxymethyl,CC(=O)Oc1cccc(CO)c1,CC(=O)Oc1[c]c(CO)ccc1 + [H],475

substituent,molecule,product,bond dissociation enthalpy (kJ/mol)
hydroxy,CN(CC1CC1)C(=O)CO,[CH2]N(CC1CC1)C(=O)CO + [H],387
phenyl,CN(CC1CC1)C(=O)Cc1ccccc1,[CH2]N(CC1CC1)C(=O)Cc1ccccc1 + [H],387
mercapto,CN(CC1CC1)C(=O)CS,[CH2]N(CC1CC1)C(=O)CS + [H],387
methylsulfonyl,CN(CC1CC1)C(=O)CS(C)(=O)=O,[CH2]N(CC1CC1)C(=O)CS(C)(=O)=O + [H],393
ethyl,CCCC(=O)N(C)CC1CC1,[CH2]N(CC1CC1)C(=O)CCC + [H],383
aminomethyl,CN(CC1CC1)C(=O)CCN,[CH2]N(CC1CC1)C(=O)CCN + [H],385
ethynyl,C#CCC(=O)N(C)CC1CC1,C#CCC(=O)N([CH2])CC1CC1 + [H],387
amino,CN(CC1CC1)C(=O)CN,[CH2]N(CC1CC1)C(=O)CN + [H],384
formyl,CN(CC1CC1)C(=O)CC=O,[CH2]N(CC1CC1)C(=O)CC=O + [H],388
methoxy,COCC(=O)N(C)CC1CC1,[CH2]N(CC1CC1)C(=O)COC + [H],386
acetamido,CC(=O)NCC(=O)N(C)CC1CC1,[CH2]N(CC1CC1)C(=O)CNC(C)=O + [H],387
chloro,CN(CC1CC1)C(=O)CCl,[CH2]N(CC1CC1)C(=O)CCl + [H],394
vinyl,C=CCC(=O)N(C)CC1CC1,[CH2]N(CC1CC1)C(=O)CC=C + [H],385
carboxy,CN(CC1CC1)C(=O)CC(=O)O,[CH2]N(CC1CC1)C(=O)CC(=O)O + [H],389
dimethylamino,CN(C)CC(=O)N(C)CC1CC1,[CH2]N(CC1CC1)C(=O)CN(C)C + [H],388
benzyl,CN(CC1CC1)C(=O)CCc1ccccc1,[CH2]N(CC1CC1)C(=O)CCc1ccccc1 + [H],389
methylthio,CSCC(=O)N(C)CC1CC1,[CH2]N(CC1CC1)C(=O)CSC + [H],386
fluoro,CN(CC1CC1)C(=O)CF,[CH2]N(CC1CC1)C(=O)CF + [H],389
acetoxy,CC(=O)OCC(=O)N(C)CC1CC1,[CH2]N(CC1CC1)C(=O)COC(C)=O + [H],385
methoxycarbonyl,COC(=O)CC(=O)N(C)CC1CC1,[CH2]N(CC1CC1)C(=O)CC(=O)OC + [H],387
H,CC(=O)N(C)CC1CC1,[CH2]N(CC1CC1)C(C)=O + [H],384
cyano,CN(CC1CC1)C(=O)CC#N,[CH2]N(CC1CC1)C(=O)CC#N + [H],389
tert-butyl,CN(CC1CC1)C(=O)CC(C)(C)C,[CH2]N(CC1CC1)C(=O)CC(C)(C)C + [H],382
nitro,CN(CC1CC1)C(=O)C[N+](=O)[O-],[CH2]N(CC1CC1)C(=O)C[N+](=O)[O-] + [H],389
isopropyl,CC(C)CC(=O)N(C)CC1CC1,[CH2]N(CC1CC1)C(=O)CC(C)C + [H],383
methyl,CCC(=O)N(C)CC1CC1,[CH2]N(CC1CC1)C(=O)CC + [H],384
hydroxymethyl,CN(CC1CC1)C(=O)CCO,[CH2]N(CC1CC1)C(=O)CCO + [H],385
cyclopropyl,CN(CC1CC1)C(=O)CC1CC1,[CH2]N(CC1CC1)C(=O)CC1CC1 + [H],383
acetyl,CC(=O)CC(=O)N(C)CC1CC1,[CH2]N(CC1CC1)C(=O)CC(C)=O + [H],386
trifluoromethyl,CN(CC1CC1)C(=O)CC(F)(F)F,[CH2]N(CC1CC1)C(=O)CC(F)(F)F + [H],386
fluoromethyl,CN(CC1CC1)C(=O)CCF,[CH2]N(CC1CC1)C(=O)CCF + [H],384
bromo,CN(CC1CC1)C(=O)CBr,[CH2]N(CC1CC1)C(=O)CBr + [H],386
carbamoyl,CN(CC1CC1)C(=O)CC(N)=O,[CH2]N(CC1CC1)C(=O)CC(N)=O + [H],388